## Calculated tautomeric equilibria (gas phase, 298.15 K, ±0.3 to 0.9 kcal/mol)

| tautomer A | tautomer B | ΔH (A to B) (kcal/mol) | ΔG (A to B) (kcal/mol) | B at equilibrium (%) |
| --- | --- | --- | --- | --- |
| C=C(O)Oc1cccc(NC(O)=CNC(C)=O)c1 | CC(=O)NCC(=O)Nc1cccc(OC(C)=O)c1 | -47.4 | -47.8 | >99 |
| C=C(O)Oc1cccc(NC(=O)CNC(C)=O)c1 | CC(=O)NCC(=O)Nc1cccc(OC(C)=O)c1 | -25.5 | -26.0 | >99 |
| C=C(O)NC=C(O)Nc1cccc(OC(C)=O)c1 | CC(=O)NCC(=O)Nc1cccc(OC(C)=O)c1 | -48.0 | -48.3 | >99 |
| C=C(O)NCC(=O)Nc1cccc(OC(C)=O)c1 | CC(=O)NCC(=O)Nc1cccc(OC(C)=O)c1 | -27.6 | -27.9 | >99 |
| C=COC(=C)O | vinyl acetate (C=COC(C)=O) | -25.8 | -26.4 | >99 |
| COc1cc(S)nc(=S)[nH]1 | COc1cc(S)nc(S)n1 | -9.8 | -10.1 | >99 |
| COc1cc(S)[nH]c(=S)n1 | COc1cc(S)nc(S)n1 | -7.0 | -6.8 | >99 |
| COc1cc(=S)[nH]c(=S)[nH]1 | COc1cc(S)nc(S)n1 | 0.9 | 0.3 | 38 |
| COC1=NC(=S)NC(=S)C1 | COc1cc(S)nc(S)n1 | -7.0 | -7.1 | >99 |
| C=C(O)c1cncc(N(C)C)c1 | CC(=O)c1cncc(N(C)C)c1 | -12.6 | -13.0 | >99 |
| CC#CCN(C)C(O)=CC=C(O)O | CC#CCN(C)C(=O)CCC(=O)O | -41.4 | -42.0 | >99 |
| CC#CCN(C)C(O)=CCC(=O)O | CC#CCN(C)C(=O)CCC(=O)O | -20.8 | -21.1 | >99 |
| CC#CCN(C)C(=O)CC=C(O)O | CC#CCN(C)C(=O)CCC(=O)O | -20.9 | -21.0 | >99 |
| OB(O)CC(O)=CC1CCC1 | OB(O)C=C(O)CC1CCC1 | -7.2 | -7.0 | >99 |
| O=C(CB(O)O)CC1CCC1 | OB(O)C=C(O)CC1CCC1 | 6.8 | 7.1 | <1 |
| C=C(O)NCCCCC=CO | CC(=O)NCCCCCC=O | -33.5 | -34.2 | >99 |
| CC(O)=NCCCCC=CO | CC(=O)NCCCCCC=O | -22.8 | -21.9 | >99 |
| CC(O)=NCCCCCC=O | CC(=O)NCCCCCC=O | -15.3 | -14.3 | >99 |
| CC(=O)NCCCCC=CO | CC(=O)NCCCCCC=O | -9.8 | -9.0 | >99 |
| N#CCC=CC(O)=CCN | N#CCC=CC(=O)CCN | -5.3 | -5.8 | >99 |
| N#CC=CC=C(O)CCN | N#CCC=CC(=O)CCN | -1.7 | -2.5 | 99 |
| N#CC=CCC(O)=CCN | N#CCC=CC(=O)CCN | -5.7 | -7.2 | >99 |
| N#CC=CCC(=O)CCN | N#CCC=CC(=O)CCN | 0.5 | 0.6 | 27 |
| OB(O)N=C(O)NOC(F)(F)F | O=C(NOC(F)(F)F)NB(O)O | -21.8 | -21.6 | >99 |
| OB(O)NC(O)=NOC(F)(F)F | O=C(NOC(F)(F)F)NB(O)O | -7.7 | -7.6 | >99 |
| CCc1c2c(ccc1=CO)=CC=CC2=NCc1ccccc1 | CCc1c(C=O)ccc2cccc(NCc3ccccc3)c12 | -31.3 | -31.1 | >99 |
| CCc1c(C=O)ccc2c1C(=NCc1ccccc1)C=CC2 | CCc1c(C=O)ccc2cccc(NCc3ccccc3)c12 | -14.6 | -14.3 | >99 |
| CCC1=C2C(=CC=CC2=NCc2ccccc2)C=CC1C=O | CCc1c(C=O)ccc2cccc(NCc3ccccc3)c12 | -35.3 | -34.6 | >99 |
| C=C(O)Oc1cccc(S(=O)(=O)NCO)c1 | CC(=O)Oc1cccc(S(=O)(=O)NCO)c1 | -24.9 | -25.8 | >99 |
| CCC(=N)C(O)OCOC | CCC(N)C(=O)OCOC | -16.1 | -17.1 | >99 |
| CC=C(N)C(O)OCOC | CCC(N)C(=O)OCOC | -18.7 | -18.5 | >99 |
| CCC(N)=C(O)OCOC | CCC(N)C(=O)OCOC | -22.6 | -22.7 | >99 |